## Calculated reaction thermochemistry (gas phase, 298.15 K, ±0.8 kcal/mol)

reaction	type	reaction enthalpy (kcal/mol)	Gibbs energy of reaction (kcal/mol)
NC(Cl)C(=O)OCCc1ccccc1 + ClCl -> NC(Cl)C(=O)OC(Cl)Cc1ccccc1 + Cl	chlorination of a saturated carbon	-28.3	-27.7